Isomers, calculated (gas phase, 298.15 K, machine-learned potential, ±0.3 kcal/mol)

C5H7NO4:

isomer: relative enthalpy (kcal/mol)
C[C@H]1C[C@H]([N+](=O)[O-])C(=O)O1: 0.0
C[C@H]1C[C@@H]([N+](=O)[O-])C(=O)O1: 0.2

C16H23BrN2O3Si:

CC(=O)NC(=O)[C@H]1Cc2cc([Si](C)(C)CBr)ccc2C[C@@]1(N)O: 0.0
CC(=O)NC(=O)[C@H]1Cc2cc([Si](C)(C)CBr)ccc2C[C@]1(N)O: 1.0

C14H16OS:

C=C[C@H](S/C=C/Cc1ccccc1)C(C)=O: 0.0
C=C[C@H](S/C=C\Cc1ccccc1)C(C)=O: 0.3

C9H14N2O3S:

C=C[C@]1(C(N)=O)CS[C@](/C=N/O)(OC)C1: 0.0
C=C[C@]1(C(N)=O)CS[C@@](/C=N/O)(OC)C1: 0.4
C=C[C@]1(C(N)=O)CS[C@@](/C=N\O)(OC)C1: 2.0
C=C[C@]1(C(N)=O)CS[C@](/C=N\O)(OC)C1: 3.7